**Calculated geometry (gas phase, Å, at the energy minimum)**

**C/C(=C\c1cccs1)CC#N, C9H9NS**

Rotational constants (GHz): 1.912, 0.534, 0.434

20
C9H9NS
H -1.1237 1.5823 -1.0167
C 1.2576 0.0413 0.3364
C 2.6903 -0.4181 0.4798
H 0.5548 -1.8278 -0.2630
H -4.6055 -0.9303 -0.4199
C -3.5826 -0.5957 -0.4483
C 2.9252 -1.8090 0.1016
C -3.1059 0.6294 -0.8206
H -3.7382 1.4371 -1.1549
H 3.0151 -0.2842 1.5143
C 0.2912 -0.7935 -0.0724
N 3.0969 -2.9110 -0.2015
C -1.1112 -0.4498 -0.2803
C -1.6924 0.7127 -0.7273
H 3.3415 0.2138 -0.1289
H 1.3226 2.1400 -0.1277
H 1.6992 1.7501 1.5418
H 0.0251 1.6808 0.9758
C 1.0576 1.4808 0.7018
S -2.3178 -1.6487 0.0099

**CC(C)(C)C/C(=N/O)[Si](C)(C)C, C9H21NOSi**

Rotational constants (GHz): 1.140, 0.543, 0.463

33
C9H21NOSi
H -1.3070 1.2158 0.3650
H 1.6723 1.6097 2.7466
C -1.1821 0.5717 -0.5081
C 2.7006 -0.7106 0.7271
H -0.9750 -1.8665 -1.8616
C 0.8872 1.3759 2.0246
C -1.1742 -1.5578 0.8665
H -3.8491 0.1277 -0.5128
H 1.9418 -0.0575 -3.2676
H -3.8715 -1.3624 0.4335
O 1.9167 0.1007 -2.3212
H -0.1585 -1.8154 0.5640
H 3.0927 -1.1045 -0.2092
C -1.9676 -1.6157 -1.4917
H 0.2476 0.6141 2.4684
H 2.1178 -1.4929 1.2138
H 3.2943 1.9399 -1.0863
C 2.7366 2.2251 -0.1972
C -3.3114 -0.4458 0.2436
C -1.8941 -0.7694 -0.2241
H 2.1244 3.0937 -0.4435
H -2.5057 -2.5430 -1.2886
H -3.2953 0.1385 1.1652
C 0.2915 0.4729 -0.8395
H 3.5429 -0.4708 1.3790
H 3.4439 2.5260 0.5782
Si 1.6785 0.8194 0.4238
H -1.6938 1.0545 -1.3436
N 0.5281 0.2085 -2.0726
H 0.2923 2.2798 1.8854
H -2.4929 -1.0816 -2.2847
H -1.1254 -0.9916 1.7975
H -1.7059 -2.4884 1.0701

**CC(C)(C)C/C(=N\O)[Si](C)(C)C, C9H21NOSi**

Rotational constants (GHz): 1.066, 0.564, 0.462

33
C9H21NOSi
H -1.2529 -3.6696 -0.2377
H -2.0051 2.9055 -0.5691
O -0.6237 -0.4752 2.8999
C -0.3407 -0.6993 0.6728
C -0.1673 -3.5783 -0.2893
H 2.6165 -1.9410 0.2291
C -1.3624 3.0182 0.3057
H -0.8489 3.9774 0.2271
H 1.2663 1.0965 -0.8342
H 1.0663 2.8434 -0.9158
C -0.3525 1.8760 0.3946
C -1.1531 0.5570 0.4783
N -0.0919 -1.2172 1.8216
H 1.2483 1.2672 1.7334
H -0.0736 1.7926 -1.7576
H 2.5501 -0.7332 -1.0552
H -1.7249 0.4568 -0.4482
H -0.3833 -1.0245 3.6497
H 1.0656 3.0155 1.5509
H -0.1148 -0.3316 -2.6369
C 0.5213 2.0730 1.6300
H -0.0813 2.0946 2.5365
H 0.1951 -4.2722 -1.0497
H 2.5982 -2.4468 -1.4626
C 0.5268 1.8973 -0.8528
C 2.1982 -1.7195 -0.7535
Si 0.3359 -1.8300 -0.6934
H -1.5003 -1.3726 -2.3006
C -0.4102 -1.3349 -2.3330
H -0.0805 -2.0279 -3.1092
H -1.8650 0.6369 1.3009
H -1.9961 3.0445 1.1929
H 0.2400 -3.8785 0.6755

**CC(C)[C@H]1C[N@]1[S@@](C)=O, C6H13NOS**

Rotational constants (GHz): 2.477, 0.887, 0.757

22
C6H13NOS
H -2.0695 -0.7220 -0.3814
N 1.4652 -0.1888 0.3135
H 0.2612 -2.1606 -1.1180
H -0.4949 0.7173 1.8026
H -2.5630 -0.5921 1.3059
C 1.5990 1.2744 0.2159
S 2.3267 -1.0317 -0.8953
H 1.2836 -2.8904 0.1667
C -1.7002 -0.6162 0.6408
H -1.1207 2.8047 0.5873
O 2.0988 -0.4271 -2.2221
C -0.8733 0.6552 0.7788
H 0.1144 0.5678 -1.2027
H -2.5633 1.9564 1.1523
H -2.0900 1.8589 -0.5430
C -1.7090 1.8940 0.4790
H 2.1951 1.6585 -0.6020
H 1.7028 1.7722 1.1696
C 1.2654 -2.4711 -0.8360
C 0.3208 0.6178 -0.1366
H 1.6579 -3.1805 -1.5600
H -1.1069 -1.4966 0.8846

**O=C(O)Cc1ncccc1O, C7H7NO3**

Rotational constants (GHz): 2.176, 0.824, 0.645

18
C7H7NO3
H -3.0485 -1.6469 -0.1550
H -1.5608 -3.1452 -1.4765
H 1.3431 2.0377 3.1677
C 0.1055 -1.7922 -1.3553
O 0.5976 2.0971 2.5548
H 0.8026 -2.4022 -1.9114
H 2.1139 0.3910 -0.3850
C -1.1967 -2.1967 -1.1102
N -1.6377 -0.1749 0.0884
C -0.0354 1.6167 0.3155
C -0.3889 0.2252 -0.1585
H 0.3745 2.1926 -0.5173
O 1.8021 -0.1716 -1.1148
H -0.9399 2.0926 0.6778
C 0.5314 -0.5660 -0.8600
C -2.0286 -1.3627 -0.3745
O 2.1481 1.1986 1.2271
C 1.0177 1.6072 1.3874

**COC(=O)[C@H]1CC[C@](/C=N/O)(CCCC2CCC2)[C@@H](C(N)=O)[C@H]1Cl, C17H27ClN2O4**

Rotational constants (GHz): 0.397, 0.105, 0.100

51
C17H27ClN2O4
Cl -3.2448 -0.8224 -1.8704
H 0.5399 -3.4878 -2.0504
O 0.4121 -2.5737 -2.3128
H -2.1408 -2.1400 0.3534
O -4.7270 -2.2970 1.1699
C -0.1905 -0.7239 -1.2885
C -6.0269 -2.9022 1.1560
O -1.2235 3.2581 -1.2740
H 2.1908 -0.4195 -0.1239
C -1.5356 2.1153 -1.5563
H -2.3486 -1.8407 2.0663
H 0.3993 1.8761 0.8103
C -3.1007 0.3522 -0.4984
H -0.8579 0.1134 1.9707
H 4.3687 -0.4978 -0.9274
H -6.4380 -2.8765 0.1506
C 0.6842 1.1067 0.0874
H 5.6079 -1.0195 0.2254
C 3.1331 1.3592 0.6336
C 5.0455 -0.1626 -0.1423
H -0.0459 -1.3115 1.3346
H 7.0103 0.8127 -0.6922
H -3.3701 0.3647 1.5862
O -5.7021 -0.4009 0.4755
C -2.1770 -1.3548 1.1071
H 1.7956 -0.0455 1.5394
H -5.8747 -3.9232 1.4856
N 0.0397 -1.9607 -1.1035
H 4.2906 0.1260 1.9560
H -6.6954 -2.3724 1.8291
C 5.6634 1.5926 0.9489
C -0.5348 0.1826 -0.1379
H 2.9182 2.1468 1.3624
C 5.9716 1.0337 -0.4585
N -1.6473 1.6973 -2.8435
C -4.7146 -1.0171 0.7879
C -0.8494 -0.6036 1.1426
H 5.4757 2.6621 1.0383
H -1.8578 1.7314 0.4355
H 3.2623 1.8602 -0.3319
H -1.5978 2.4119 -3.5484
H -3.9151 1.0532 -0.6639
C 4.4275 0.6628 1.0158
C 1.9510 0.4020 0.5551
H -2.1022 0.8286 -3.0634
C -3.3274 -0.4054 0.8067
C -1.7626 1.0892 -0.4454
H 0.9001 1.6387 -0.8433
H 5.5648 1.6663 -1.2450
H -0.0703 -0.2905 -2.2795
H 6.4263 1.3053 1.6706